Calculated reaction thermochemistry (isolated molecules, 298.15 K, ±3 kJ/mol):

| reaction | ΔH (kJ/mol) |
| --- | --- |
| CC(C)CCCCN(C)C + methane, C -> CCCC(C)C + CCN(C)C | 11 |
| CC(C)CCCCN(C)C + chlorine, ClCl -> CC(C)CCCC(Cl)N(C)C + hydrogen chloride, Cl | -155 |
| CC(C)CCCCN(C)C + chlorine, ClCl -> CC(C)CCC(Cl)CN(C)C + hydrogen chloride, Cl | -129 |
| CC(C)CCCCN(C)C + methane, C -> CCC(C)C + CCCN(C)C | 11 |
| C[N+]([O-])=CP(C)C + chlorine, ClCl -> CP(C)C=[N+]([O-])CCl + hydrogen chloride, Cl | -101 |
| C[N+]([O-])=CP(C)C + chlorine, ClCl -> C[N+]([O-])=CP(C)CCl + hydrogen chloride, Cl | -116 |
| CS(=O)(=O)c1cnc(-c2ccccc2)cn1 + chlorine, ClCl -> O=S(=O)(CCl)c1cnc(-c2ccccc2)cn1 + hydrogen chloride, Cl | -97 |
| CS(=O)(=O)c1cnc(-c2ccccc2)cn1 + chlorine, ClCl -> CS(=O)(=O)c1cnc(-c2ccccc2Cl)cn1 + hydrogen chloride, Cl | -112 |
| CS(=O)(=O)c1cnc(-c2ccccc2)cn1 + chlorine, ClCl -> CS(=O)(=O)c1ncc(-c2ccccc2)nc1Cl + hydrogen chloride, Cl | -110 |
| CS(=O)(=O)c1cnc(-c2ccccc2)cn1 + nitric acid, O[N+](=O)[O-] -> CS(=O)(=O)c1cnc(-c2ccccc2[N+](=O)[O-])cn1 + water, O | -104 |
| CS(=O)(=O)c1cnc(-c2ccccc2)cn1 + nitric acid, O[N+](=O)[O-] -> CS(=O)(=O)c1cnc(-c2cccc([N+](=O)[O-])c2)cn1 + water, O | -121 |
| CC(=O)C(N)C(=O)NCCN + hydrogen, [H][H] -> CC(O)C(N)C(=O)NCCN | -60 |
| CC(=O)C(N)C(=O)NCCN + methane, C -> CC(N)C(=O)NCCN + acetaldehyde, CC=O | 44 |
| CC(=O)C(N)C(=O)NCCN + methane, C -> CC(=O)C(C)N + NCCNC=O | 46 |
| CC(=O)C(N)C(=O)NCCN + hydroxylamine, NO -> CC(=NO)C(N)C(=O)NCCN + water, O | -42 |
| CC(=O)C(N)C(=O)NCCN + hydrogen cyanide, C#N -> CC(O)(C#N)C(N)C(=O)NCCN | -52 |
| CC(=O)C(N)C(=O)NCCN + chlorine, ClCl -> CC(=O)C(N)C(=O)NC(Cl)CN + hydrogen chloride, Cl | -131 |
| CC(=O)C(N)C(=O)NCCN + water, O -> CC(=O)C(N)C(=O)O + NCCN | 38 |
| CC(=O)C(N)C(=O)NCCN + chlorine, ClCl -> CC(=O)C(N)(Cl)C(=O)NCCN + hydrogen chloride, Cl | -119 |
| CCCC(C)OOC + methane, C -> propane, CCC + COOC(C)C | 11 |
| CCCC(C)OOC + chlorine, ClCl -> COOC(C)CCCCl + hydrogen chloride, Cl | -120 |
| CCCC(C)OOC + hydrogen, [H][H] -> CCCC(C)O + methanol, CO | -281 |
| CCCC(C)OOC + chlorine, ClCl -> CCCC(CCl)OOC + hydrogen chloride, Cl | -118 |
| CCCC(C)OOC + methane, C -> butane, CCCC + CCOOC | 28 |
| O=C(O)c1cnoc1C(=O)Nc1ccno1 + methylamine, CN -> CNC(=O)c1cnoc1C(=O)Nc1ccno1 + water, O | -23 |
| O=C(O)c1cnoc1C(=O)Nc1ccno1 + chlorine, ClCl -> O=C(O)c1cnoc1C(=O)Nc1oncc1Cl + hydrogen chloride, Cl | -82 |
| O=C(O)c1cnoc1C(=O)Nc1ccno1 + nitric acid, O[N+](=O)[O-] -> O=C(O)c1cnoc1C(=O)Nc1oncc1[N+](=O)[O-] + water, O | -87 |
| O=C(O)c1cnoc1C(=O)Nc1ccno1 + nitric acid, O[N+](=O)[O-] -> O=C(Nc1ccno1)c1onc([N+](=O)[O-])c1C(=O)O + water, O | -60 |
| O=C(O)c1cnoc1C(=O)Nc1ccno1 + methane, C -> Cc1oncc1C(=O)O + O=CNc1ccno1 | 13 |
| O=C(O)c1cnoc1C(=O)Nc1ccno1 + methanol, CO -> COC(=O)c1cnoc1C(=O)Nc1ccno1 + water, O | -23 |
| O=C(O)c1cnoc1C(=O)Nc1ccno1 -> O=C(Nc1ccno1)c1ccno1 + carbon dioxide, O=C=O | -25 |
| O=C(O)c1cnoc1C(=O)Nc1ccno1 + methane, C -> Cc1cnoc1C(=O)Nc1ccno1 + formic acid, O=CO | 29 |